**Geometry and vibrations, computed (isolated molecules, Å, at the energy minimum)**

**CC(C)/C=C\[C@@H](C=O)CO, C8H14O2**

24
CC(C)/C=C\[C@@H](C=O)CO C8H14O2
C -0.2613 1.6408 -2.3042
O 1.2365 -1.5362 2.8557
O -0.2611 -3.4534 1.3690
H 0.3329 3.5280 -0.4063
C -0.1138 1.4421 -0.7965
H 0.3593 -3.1631 -0.5260
H 0.0677 -3.2607 2.2521
C -1.0786 0.3982 -0.3182
H 0.4232 2.4100 -2.6619
C 0.9910 -0.8179 1.9140
H 1.6656 -3.1669 0.6648
H -1.2776 1.9562 -2.5457
H -1.3730 3.1115 -0.2401
C 0.5802 -1.3146 0.5456
H -0.2299 2.6408 1.0164
H 1.3010 -0.8943 -0.1629
C 0.6413 -2.8370 0.4734
H -1.6072 -1.4253 0.5602
H 0.9083 1.1183 -0.5889
H -2.1266 0.6463 -0.4638
C -0.3564 2.7585 -0.0592
C -0.7968 -0.7794 0.2460
H 1.0337 0.2803 2.0220
H -0.0585 0.7179 -2.8457

Vibrational wavenumbers, cm⁻¹: 28, 36, 96, 115, 150, 185, 224, 230, 250, 284, 336, 351, 401, 470, 534, 547, 608, 778, 791, 798, 858, 922, 931, 947, 966, 975, 1013, 1056, 1080, 1134, 1137, 1173, 1199, 1220, 1268, 1277, 1329, 1343, 1347, 1397, 1401, 1414, 1418, 1435, 1439, 1493, 1497, 1508, 1509, 1516, 1699, 1763, 2938, 3027, 3030, 3031, 3036, 3048, 3103, 3106, 3109, 3115, 3117, 3127, 3179, 3805
Zero-point energy: 548.2 kJ/mol
Entropy at 298.15 K (vibrations below 60 cm^-1 counted as 60): 445.6 J/(mol K)
Rotational constants (GHz): 2.408, 0.653, 0.574

**CC(C)/C=C/[C@@H](N)C=O, C7H13NO**

22
CC(C)/C=C/[C@@H](N)C=O C7H13NO
H -1.9282 -0.7137 2.2959
H 0.0323 0.7718 3.0232
H 1.6889 2.2114 -2.0560
N 1.3425 1.4151 -2.5689
H 1.1855 1.6793 -3.5333
H 0.9181 -0.6639 3.5360
C -0.6866 0.1880 -3.0491
H -0.5698 1.6909 -1.6241
C -1.2020 -1.4666 1.9840
C 0.3998 -0.0135 -0.8361
H -1.0217 -2.1282 2.8311
H 0.7989 -1.5707 1.2172
H -1.6452 -2.0506 1.1786
H 1.1133 -0.8062 -1.0365
C 0.1177 0.9087 -1.9864
H 1.6487 0.4620 2.3852
C -0.1600 0.1069 0.3676
C 0.0952 -0.7973 1.5344
H -1.5406 -0.3962 -2.6658
O -0.4493 0.2552 -4.2290
C 0.7155 -0.0105 2.6874
H -0.8530 0.9281 0.5445

Vibrational wavenumbers, cm⁻¹: 34, 74, 108, 112, 176, 230, 236, 265, 277, 315, 346, 399, 426, 485, 538, 690, 811, 848, 865, 874, 932, 964, 974, 998, 1003, 1086, 1136, 1156, 1177, 1206, 1231, 1257, 1316, 1327, 1346, 1368, 1388, 1401, 1415, 1420, 1494, 1497, 1509, 1517, 1634, 1717, 1781, 2932, 2952, 3029, 3030, 3040, 3101, 3105, 3110, 3118, 3120, 3152, 3514, 3618
Zero-point energy: 503.5 kJ/mol
Entropy at 298.15 K (vibrations below 60 cm^-1 counted as 60): 428.0 J/(mol K)
Rotational constants (GHz): 3.645, 0.651, 0.575

**CC(C)/C=C\[C@@H](N)C=O, C7H13NO**

22
CC(C)/C=C\[C@@H](N)C=O C7H13NO
H 3.3766 -1.5592 1.0520
H 2.1371 1.1782 -0.7857
H -0.4922 2.1950 -1.0440
O 3.8359 0.2583 -0.2133
H -1.2253 -0.9137 -1.5528
H -3.2490 -0.2333 -0.1878
C 0.6351 -1.0491 -0.6499
H 1.9922 -2.2870 1.5673
C -1.2393 0.5079 0.1100
C -2.5769 -0.0028 0.6407
H -2.4484 -0.9089 1.2311
H 1.2235 -0.1118 1.1749
H -2.0717 1.6062 -1.5594
H 0.9560 -1.8081 -1.3533
C -1.4415 1.7955 -0.6890
H -1.9299 2.5554 -0.0788
N 2.4394 -1.8329 0.7858
C 2.6349 0.3367 -0.2736
H -0.5934 0.7328 0.9607
H -3.0590 0.7501 1.2640
C 1.6911 -0.6708 0.3518
C -0.5952 -0.5384 -0.7506

Vibrational wavenumbers, cm⁻¹: 26, 31, 100, 144, 186, 221, 229, 252, 306, 330, 354, 394, 427, 547, 609, 705, 779, 805, 838, 870, 930, 952, 975, 997, 1011, 1047, 1137, 1153, 1172, 1198, 1223, 1271, 1299, 1340, 1344, 1370, 1401, 1406, 1418, 1439, 1493, 1497, 1509, 1516, 1636, 1704, 1781, 2946, 2968, 3029, 3031, 3051, 3103, 3109, 3114, 3118, 3126, 3170, 3515, 3619
Zero-point energy: 504.0 kJ/mol
Entropy at 298.15 K (vibrations below 60 cm^-1 counted as 60): 426.1 J/(mol K)
Rotational constants (GHz): 2.975, 0.791, 0.692

**CC(C)/C=C/[C@@H]([SiH3])C=O, C7H14OSi**

23
CC(C)/C=C/[C@@H]([SiH3])C=O C7H14OSi
H -1.4311 -0.2812 -4.1661
C -2.0756 1.7249 -1.8748
H -2.0536 2.3401 -2.7926
H 0.8699 1.6084 2.6029
H -1.6213 0.1563 0.2729
H 2.4000 0.8622 2.1362
H 1.5509 0.2966 3.5740
C -0.7051 0.3620 -0.2690
H 0.0055 1.3752 -2.0388
C 1.4201 -1.6878 1.6870
H -2.1006 -1.5525 -2.2288
C 0.4780 0.1535 0.3111
H 2.4065 -1.5573 1.2380
O -3.0333 1.7609 -1.1385
C 0.6662 -0.3596 1.7063
H 0.2403 -1.3725 -2.8119
H 0.8825 -2.4374 1.1080
C 1.4123 0.6653 2.5576
Si -1.0583 -0.6778 -2.7922
H 1.3895 0.3649 -0.2463
C -0.8803 0.8473 -1.6741
H -0.3234 -0.5234 2.1402
H 1.5609 -2.0682 2.6988

Vibrational wavenumbers, cm⁻¹: 27, 70, 88, 93, 118, 162, 198, 230, 243, 284, 293, 325, 426, 437, 471, 572, 633, 715, 734, 853, 863, 930, 932, 956, 960, 964, 971, 974, 993, 1001, 1107, 1124, 1137, 1185, 1206, 1257, 1316, 1324, 1347, 1396, 1401, 1419, 1420, 1494, 1497, 1509, 1516, 1712, 1763, 2244, 2268, 2277, 2923, 3028, 3029, 3038, 3048, 3100, 3104, 3108, 3116, 3119, 3166
Zero-point energy: 497.7 kJ/mol
Entropy at 298.15 K (vibrations below 60 cm^-1 counted as 60): 454.3 J/(mol K)
Rotational constants (GHz): 2.082, 0.645, 0.531

**CC(C)/C=C\[C@@H]([SiH3])C=O, C7H14OSi**

23
CC(C)/C=C\[C@@H]([SiH3])C=O C7H14OSi
H 1.9482 0.9697 -0.6821
H -1.8224 -0.9097 -1.4057
H -0.6319 -1.0961 1.2298
C -0.0125 -1.6458 0.5162
H -0.3922 -2.7817 -1.9612
H -1.2416 2.9406 -1.0072
C 0.4537 -2.9049 1.1796
H -2.2164 -3.0679 -0.4068
H -0.6914 1.6227 -2.0496
C -0.4150 2.2602 -1.2108
H -0.9602 0.8519 0.3007
O 1.5209 -3.4353 0.9808
C -0.0768 1.4333 0.0276
C 1.0982 -0.8182 -0.0555
C 0.2800 2.3482 1.1990
H 0.4467 2.8586 -1.5113
H 0.4819 1.7736 2.1020
H 1.1730 2.9304 0.9658
H -0.2790 -3.3658 1.8664
Si -1.1808 -2.1357 -0.8992
C 1.0607 0.5009 -0.2669
H -0.5317 3.0463 1.4053
H 1.9884 -1.3755 -0.3170

Vibrational wavenumbers, cm⁻¹: 33, 52, 91, 109, 151, 168, 209, 230, 242, 258, 303, 348, 398, 519, 541, 614, 628, 703, 742, 795, 839, 927, 932, 947, 959, 960, 967, 975, 987, 1005, 1085, 1116, 1138, 1177, 1200, 1268, 1296, 1339, 1349, 1400, 1416, 1420, 1439, 1493, 1496, 1509, 1516, 1700, 1764, 2244, 2267, 2280, 2924, 3028, 3030, 3043, 3055, 3102, 3108, 3114, 3117, 3133, 3184
Zero-point energy: 498.7 kJ/mol
Entropy at 298.15 K (vibrations below 60 cm^-1 counted as 60): 449.1 J/(mol K)
Rotational constants (GHz): 2.072, 0.740, 0.618

**CC(C)/C=C/CC=O, C7H12O**

20
CC(C)/C=C/CC=O C7H12O
C -0.7751 -1.1642 0.0507
H -1.7408 -0.9488 -1.8746
C -2.0091 -0.9256 -0.8169
H 0.6220 -0.0259 -1.2178
H -2.7572 -1.6994 -0.6454
O 1.3564 3.9893 1.3975
C -0.1870 -2.5467 -0.2245
H -2.4596 0.0427 -0.6041
H 0.1412 -2.6213 -1.2627
C 0.7324 0.7290 0.7285
H -1.0701 -1.1117 1.1018
H 0.2773 3.3485 -0.1714
H -0.9317 -3.3236 -0.0523
C 1.7398 1.8082 0.4565
H 2.5683 1.7772 1.1628
H 0.3650 0.6574 1.7474
C 0.2504 -0.1006 -0.1972
H 2.1260 1.6978 -0.5594
C 1.0798 3.1609 0.5656
H 0.6717 -2.7432 0.4157

Vibrational wavenumbers, cm⁻¹: 36, 54, 110, 117, 190, 228, 269, 289, 349, 432, 449, 478, 534, 831, 840, 875, 930, 932, 975, 993, 1000, 1073, 1092, 1137, 1174, 1205, 1233, 1284, 1304, 1329, 1347, 1388, 1401, 1414, 1420, 1469, 1494, 1497, 1509, 1517, 1716, 1781, 2922, 3029, 3030, 3037, 3043, 3102, 3106, 3112, 3112, 3118, 3120, 3145
Zero-point energy: 458.0 kJ/mol
Entropy at 298.15 K (vibrations below 60 cm^-1 counted as 60): 407.9 J/(mol K)
Rotational constants (GHz): 5.401, 0.741, 0.688